Distorted molecules, computed forces (nN, ±0.014) and positions (pm). Atoms in the order of the SMILES, hydrogens last

# FC[C@@H]1O[C@H]1c1cccs1

Energy above the relaxed shape: 670 zJ

{"atoms": ["F", "C", "C", "O", "C", "C", "C", "C", "C", "S", "H", "H", "H", "H", "H", "H", "H"],
 "forces": [[3.768, 0.038, -0.271], [-11.291, 0.644, 12.099], [10.856, -12.742, -6.059], [-5.851, 1.204, -3.64], [1.25, 3.076, 2.614], [0.833, -3.71, 6.308], [-0.629, 4.235, -6.853], [0.779, 11.696, -3.572], [-8.95, -5.134, -4.479], [0.728, -3.36, 3.933], [0.747, -1.276, -4.526], [1.88, -3.373, -1.13], [-3.313, 13.903, -1.148], [1.638, -1.999, 2.243], [0.826, -0.991, 0.967], [0.812, -5.727, 2.592], [5.917, 3.513, 0.92]],
 "positions": [[-367.3, -152.4, 108.9], [-210.6, -151.6, 126.4], [-155.0, -61.3, 44.9], [-97.5, -132.4, -78.1], [-8.4, -99.4, 11.4], [85.7, 6.9, -28.8], [71.9, 91.2, -125.1], [188.4, 167.3, -136.8], [280.7, 171.6, -31.7], [227.6, 45.2, 62.0], [-214.5, -112.0, 243.2], [-195.1, -252.7, 134.1], [-173.1, 29.0, 44.7], [31.8, -182.7, 58.4], [-10.8, 107.5, -196.3], [181.2, 276.1, -207.4], [364.2, 223.5, -30.2]]}

Bond to hydrogen, length, relaxed length, force on H away from its neighbour:
C2–H11 123.4 109.1 -4.717
C2–H12 102.6 108.9 3.524
C3–H13 92.1 108.5 14.285
C5–H14 103.7 108.5 3.256
C7–H15 110.3 107.9 -1.389
C8–H16 129.9 107.8 -6.251
C9–H17 98.3 107.7 6.893

# CC(=O)O[C@@H]1CC[C@H]1S

Energy above the relaxed shape: 46 zJ

{"atoms": ["C", "C", "O", "O", "C", "C", "C", "C", "S", "H", "H", "H", "H", "H", "H", "H", "H", "H", "H"],
 "forces": [[-0.734, -1.41, -1.543], [0.697, 4.073, -3.027], [0.765, -2.463, -0.685], [-1.175, -2.738, 3.551], [0.766, 1.706, -0.394], [-0.36, 1.447, -0.051], [-3.56, -0.346, 0.938], [-0.395, -0.141, 0.733], [-0.055, 0.423, 0.146], [-0.121, 0.428, 0.122], [-0.169, -0.333, 0.343], [0.639, 1.116, 1.361], [0.987, -0.11, -0.073], [-1.353, 0.19, 0.092], [0.865, -1.204, -1.221], [1.547, 0.749, -0.502], [1.529, -1.118, 0.409], [-0.082, 0.001, -0.017], [0.21, -0.275, -0.182]],
 "positions": [[28.2, 262.5, -194.8], [48.3, 118.8, -150.2], [99.3, 37.4, -220.7], [5.5, 102.5, -29.5], [21.7, -33.7, 21.3], [-73.6, -144.2, -19.8], [-70.5, -190.7, 124.9], [-22.1, -50.4, 164.6], [87.1, -26.4, 304.5], [-78.3, 283.1, -191.1], [64.0, 275.7, -297.1], [81.0, 329.5, -132.4], [123.5, -63.2, 5.5], [-165.5, -98.1, -49.3], [-44.2, -209.2, -97.3], [-167.5, -227.4, 168.4], [1.7, -266.3, 139.6], [-107.4, 14.5, 183.8], [179.3, -115.4, 269.1]]}

Bond to hydrogen, length, relaxed length, force on H away from its neighbour:
C1–H10 108.5 108.8 0.204
C1–H11 109.2 108.4 -0.417
C1–H12 105.7 108.8 1.830
C5–H13 107.2 108.8 0.979
C6–H14 107.0 108.8 1.219
C6–H15 105.3 108.6 1.883
C7–H16 112.5 108.5 -1.773
C7–H17 105.6 109.0 1.903
C8–H18 108.9 109.1 0.062
S9–H19 132.9 133.8 0.378

# C=CC[C@@H](O)[C@@H](O)CCCO

Energy above the relaxed shape: 348 zJ

{"atoms": ["C", "C", "C", "C", "O", "C", "O", "C", "C", "C", "O", "H", "H", "H", "H", "H", "H", "H", "H", "H", "H", "H", "H", "H", "H", "H", "H"],
 "forces": [[-0.08, 0.002, 0.025], [-0.095, 0.106, -0.406], [-2.247, -0.175, -0.205], [-2.897, 0.123, -2.812], [0.736, 0.474, -0.217], [6.13, -3.465, 15.772], [-0.453, -2.204, -4.585], [-0.292, 2.524, -3.572], [-0.043, -0.758, 0.233], [0.004, -0.014, -0.047], [-0.133, -0.091, -0.048], [-0.006, -0.02, -0.015], [0.012, 0.033, 0.039], [0.003, -0.028, 0.009], [0.02, 0.034, 0.034], [-0.005, -0.072, -0.016], [0.764, 0.066, -0.17], [0.033, -0.092, 0.115], [-1.622, 1.313, -3.455], [-0.052, 0.82, 0.376], [0.647, 1.939, -0.934], [-0.134, -0.39, -0.041], [-0.112, -0.111, -0.021], [-0.21, -0.053, -0.077], [0.012, 0.01, 0.014], [0.009, 0.018, 0.008], [0.009, 0.012, -0.001]],
 "positions": [[-419.5, 59.3, -90.5], [-334.6, -38.0, -57.5], [-185.8, -25.8, -65.3], [-119.5, -55.6, 69.1], [-153.4, -185.8, 113.9], [21.8, -37.8, 34.9], [77.1, -147.9, -19.7], [81.0, 93.8, 20.9], [226.7, 126.4, 54.5], [332.5, 53.0, -25.1], [340.0, -83.0, 19.3], [-384.1, 155.0, -126.8], [-526.5, 45.9, -82.3], [-372.8, -132.4, -20.8], [-159.6, 75.0, -98.4], [-145.6, -96.3, -138.5], [-158.2, 13.5, 144.3], [-92.7, -244.9, 67.9], [67.8, -62.3, 167.6], [173.3, -152.4, -10.3], [65.2, 103.2, -86.8], [18.2, 169.1, 69.2], [245.5, 109.2, 160.8], [242.6, 233.0, 36.8], [308.6, 56.2, -131.8], [429.3, 100.9, -9.7], [412.8, -125.9, -26.0]]}

Bond to hydrogen, length, relaxed length, force on H away from its neighbour:
C1–H12 108.3 108.3 -0.015
C1–H13 108.1 108.1 -0.013
C2–H14 108.2 108.2 0.026
C3–H15 109.3 109.3 0.026
C3–H16 109.3 109.3 0.055
C4–H17 109.2 109.2 -0.346
O5–H18 96.4 96.4 0.022
C6–H19 142.6 109.6 -3.965
O7–H20 96.8 96.8 -0.053
C8–H21 109.3 109.3 0.994
C8–H22 109.3 109.3 -0.210
C9–H23 109.3 109.3 -0.022
C9–H24 109.2 109.2 -0.070
C10–H25 109.4 109.4 -0.016
C10–H26 109.1 109.1 0.017
O11–H27 95.9 95.9 0.002

# O=C(O)C/C=C\[C@@H](O)S

Energy above the relaxed shape: 528 zJ

{"atoms": ["O", "C", "O", "C", "C", "C", "C", "O", "S", "H", "H", "H", "H", "H", "H", "H", "H"],
 "forces": [[3.159, 1.486, 4.341], [-7.331, 21.513, -3.625], [7.262, -22.503, 2.94], [-5.237, 2.549, 1.668], [0.548, 1.883, 5.962], [3.133, -3.721, -3.788], [-3.219, 5.359, 7.142], [-6.77, 3.878, -2.567], [0.483, -1.347, -0.386], [-3.636, 1.053, -4.316], [-0.629, -1.383, -0.853], [4.885, -1.389, -1.786], [0.441, 0.43, -1.951], [-0.358, 0.215, -1.598], [0.238, -1.319, -0.405], [6.674, -6.282, -0.701], [0.357, -0.424, -0.078]],
 "positions": [[132.7, -118.8, 89.9], [81.3, -193.0, 13.6], [91.6, -305.9, -6.9], [-21.6, -132.5, -90.5], [-7.8, 9.3, -149.5], [-17.3, 123.2, -69.5], [-41.8, 118.4, 70.1], [64.2, 161.0, 168.3], [-178.2, 253.5, 106.2], [161.9, -339.9, 70.9], [-25.4, -197.4, -174.4], [-135.8, -125.6, -39.3], [16.9, 14.9, -251.1], [18.7, 221.3, -94.9], [-95.6, 37.1, 115.0], [117.4, 93.5, 146.9], [-116.4, 362.6, 58.4]]}

Bond to hydrogen, length, relaxed length, force on H away from its neighbour:
O3–H10 110.2 96.5 -5.690
C4–H11 106.1 108.6 1.542
C4–H12 125.3 109.3 -5.257
C5–H13 104.7 108.2 2.020
C6–H14 107.5 108.4 0.454
C7–H15 107.3 109.5 0.710
O8–H16 88.6 96.7 8.966
S9–H17 134.2 133.8 -0.153

# COC(=O)[C@@H](Cl)CCO

Energy above the relaxed shape: 683 zJ

{"atoms": ["C", "O", "C", "O", "C", "Cl", "C", "C", "O", "H", "H", "H", "H", "H", "H", "H", "H", "H"],
 "forces": [[-4.394, -3.061, -12.484], [7.66, 4.39, -3.574], [1.905, 1.191, -1.944], [-7.266, -1.098, 1.641], [-1.194, -1.274, 3.481], [0.035, 1.439, 1.659], [-8.664, 2.95, -5.474], [-8.324, -5.456, 1.571], [7.002, 5.734, 2.166], [9.654, 8.236, 10.102], [-6.065, -4.295, 5.033], [-0.27, -3.037, -0.766], [-0.992, -0.983, -1.959], [2.051, -5.27, 2.682], [6.556, 1.4, 2.951], [-0.376, 1.458, 1.643], [6.995, 0.842, -4.53], [-4.311, -3.164, -2.197]],
 "positions": [[-64.7, -181.6, 247.9], [-121.6, -89.2, 150.0], [-7.6, -19.8, 88.8], [117.3, -34.9, 99.4], [-52.7, 96.7, -9.2], [-89.5, 233.8, 95.6], [47.9, 142.1, -110.0], [55.3, 42.4, -219.4], [55.1, -101.9, -168.2], [-1.4, -136.0, 295.2], [-153.7, -202.7, 281.3], [-3.1, -246.3, 191.8], [-151.7, 74.3, -39.0], [6.9, 254.3, -162.3], [131.5, 157.3, -59.8], [-33.3, 30.8, -286.1], [119.0, 64.7, -290.8], [141.5, -81.5, -109.9]]}

Bond to hydrogen, length, relaxed length, force on H away from its neighbour:
C1–H10 91.2 108.7 16.052
C1–H11 97.4 108.2 8.200
C1–H12 105.5 108.6 2.112
C5–H13 105.8 108.6 1.688
C7–H14 130.4 109.0 -6.255
C7–H15 98.7 109.0 7.270
C8–H16 111.5 108.9 -0.836
C8–H17 98.2 109.3 8.018
O9–H18 106.2 96.1 -5.321

# COOc1ncccc1[N+](=O)[O-]

Energy above the relaxed shape: 459 zJ

{"atoms": ["C", "O", "O", "C", "N", "C", "C", "C", "C", "N", "O", "O", "H", "H", "H", "H", "H", "H"],
 "forces": [[18.394, 17.227, 17.136], [0.511, 2.865, 0.112], [-2.325, -2.966, -0.679], [-3.718, -4.34, -2.424], [-4.459, -0.987, 4.574], [4.805, 0.047, -2.461], [-3.282, -0.51, 2.875], [5.695, 4.793, -4.615], [4.243, 5.27, 2.479], [-0.907, -2.556, -6.024], [0.747, 2.389, 1.431], [-0.838, -0.619, 3.634], [-0.253, -1.366, -0.529], [-15.402, -15.8, -12.122], [-0.975, -0.666, -3.614], [0.237, 0.308, -1.375], [0.101, 0.689, 0.441], [-2.574, -3.776, 1.162]],
 "positions": [[-187.3, -261.5, 41.3], [-217.7, -129.4, 3.2], [-120.6, -36.7, 80.9], [-18.2, 6.2, 4.8], [13.8, -55.6, -110.6], [106.0, -6.2, -182.9], [185.4, 104.8, -152.4], [143.6, 166.6, -30.3], [40.9, 117.5, 46.1], [12.6, 194.1, 174.7], [36.3, 311.3, 168.6], [-45.8, 130.7, 256.5], [-80.8, -269.9, 18.8], [-238.8, -315.6, -0.8], [-187.4, -264.7, 159.3], [132.1, -72.8, -262.8], [264.7, 133.4, -219.1], [200.5, 270.0, -17.7]]}

Bond to hydrogen, length, relaxed length, force on H away from its neighbour:
C1–H13 109.2 108.8 -0.033
C1–H14 85.7 108.7 25.173
C1–H15 118.0 108.8 -3.594
C6–H16 107.2 108.2 0.891
C7–H17 107.5 107.8 -0.016
C8–H18 118.7 107.9 -4.400

# NC(=O)CC(=O)C[SiH3]

Energy above the relaxed shape: 954 zJ

{"atoms": ["N", "C", "O", "C", "C", "O", "C", "Si", "H", "H", "H", "H", "H", "H", "H", "H", "H"],
 "forces": [[3.247, -28.731, -6.859], [1.032, 8.677, 19.258], [-4.89, 13.151, -14.832], [1.95, -20.031, -2.399], [-2.333, 5.103, 1.028], [0.754, -3.089, -0.22], [5.318, 0.691, -5.465], [6.648, 1.098, 7.659], [0.334, 3.826, 0.512], [-0.475, 2.951, 3.474], [-10.938, 17.143, 1.335], [9.505, 1.962, 0.831], [-1.016, -0.196, 1.442], [-2.586, -1.528, 0.277], [-4.501, -8.092, -1.168], [-0.95, 2.225, 1.398], [-1.1, 4.842, -6.27]],
 "positions": [[88.2, -114.1, -211.5], [78.1, 2.6, -215.0], [40.7, 74.6, -289.7], [96.9, 58.7, -54.9], [54.1, -40.7, 57.7], [49.5, -159.0, 48.3], [-12.5, 28.4, 192.9], [-193.2, 66.1, 153.3], [90.7, -192.2, -142.5], [87.7, -168.1, -308.5], [46.2, 130.8, -49.9], [192.6, 70.3, -55.5], [15.4, -50.2, 260.4], [61.2, 116.3, 207.1], [-261.5, -41.9, 159.4], [-234.3, 107.9, 282.9], [-213.1, 142.4, 50.8]]}

Bond to hydrogen, length, relaxed length, force on H away from its neighbour:
N1–H9 104.2 100.8 -2.520
N1–H10 111.0 100.4 -4.469
C4–H11 88.3 108.8 20.358
C4–H12 96.4 109.5 9.667
C7–H13 107.3 108.9 0.787
C7–H14 115.6 109.0 -2.777
Si8–H15 127.9 147.2 9.179
Si8–H16 142.2 147.3 2.202
Si8–H17 129.3 147.4 7.996

# COc1ccc(C#[N+][O-])cc1

Energy above the relaxed shape: 62 zJ

{"atoms": ["C", "O", "C", "C", "C", "C", "C", "N", "O", "C", "C", "H", "H", "H", "H", "H", "H", "H"],
 "forces": [[-0.036, 0.033, -0.006], [-0.012, -0.083, 0.103], [-0.737, -0.204, -0.351], [-3.394, -1.544, -0.972], [6.968, 7.71, -3.162], [-0.354, -2.646, 2.705], [-0.095, 0.195, -0.298], [0.026, 0.021, -0.009], [-0.066, -0.026, -0.019], [-0.033, -0.48, 0.537], [0.021, -0.072, 0.084], [0.001, -0.026, -0.003], [0.039, 0.014, 0.012], [0.016, -0.003, -0.019], [0.292, 0.079, 0.145], [-2.59, -2.901, 1.225], [-0.062, -0.09, 0.045], [0.018, 0.027, -0.014]],
 "positions": [[-252.0, 10.3, -211.7], [-217.3, -67.2, -98.5], [-100.1, -38.3, -37.3], [-11.9, 61.1, -79.0], [99.2, 74.6, -5.4], [137.1, 5.2, 103.2], [258.4, 27.5, 175.1], [356.9, 45.0, 234.1], [459.8, 63.4, 295.6], [47.6, -94.7, 144.4], [-69.6, -116.0, 74.9], [-261.2, 115.9, -185.8], [-348.0, -27.3, -245.3], [-178.4, -1.5, -291.4], [-33.4, 122.2, -165.3], [174.7, 159.3, -41.0], [71.0, -154.7, 231.1], [-139.5, -192.5, 105.4]]}

Bond to hydrogen, length, relaxed length, force on H away from its neighbour:
C1–H12 109.1 109.1 -0.026
C1–H13 108.4 108.4 -0.043
C1–H14 109.1 109.1 0.025
C4–H15 107.9 107.9 -0.129
C5–H16 118.9 108.1 -4.077
C10–H17 108.0 108.0 0.073
C11–H18 108.0 108.0 -0.035